Bond strengths of C=CCC(=NO)OC (computed, gas phase, 298.15 K, ±0.5 kcal/mol):

bond	radicals formed	bond dissociation enthalpy (kcal/mol)
C-H	[CH]=CCC(=NO)OC + hydrogen atom, [H]	111.4
C-H	C=[C]CC(=NO)OC + hydrogen atom, [H]	108.7
C-H	[CH2]OC(CC=C)=NO + hydrogen atom, [H]	99.5
C-O	C=CC[C]=NO + methoxy radical, C[O]	99.4
C-C	vinyl radical, [CH]=C + [CH2]C(=NO)OC	91.0
O-H	C=CCC(=N[O])OC + hydrogen atom, [H]	89.1
C-C	allyl radical, [CH2]C=C + CO[C]=NO	87.3
C-H	C=C[CH]C(=NO)OC + hydrogen atom, [H]	79.8
N-O	C=CCC(=[N])OC + hydroxyl radical, [OH]	62.6
C-O	C=CCC([O])=NO + methyl radical, [CH3]	57.5